Isomers (computed, gas phase, 298.15 K)

C12H12BrFN2O2 (±1.2 kJ/mol)

isomer,relative enthalpy (kJ/mol)
NC(=O)c1c(N)cc(F)c2c1CC[C@H](Br)[C@H]2C=O,0.0
NC(=O)c1c(N)cc(F)c2c1CC[C@H](Br)[C@@H]2C=O,8.3

C10H12N2S (±1 kJ/mol)

isomer,relative enthalpy (kJ/mol)
C(=N\c1ccccc1)/[C@H]1CCNS1,0.0
C(=N/c1ccccc1)/[C@H]1CCNS1,14.4

C7H11NO4 (±0.9 kJ/mol)

isomer,relative enthalpy (kJ/mol)
COCC(=O)O/N=C\CC(C)=O,0.0
COCC(=O)O/N=C/CC(C)=O,3.5

C8H12F3NO (±2 kJ/mol)

isomer,relative enthalpy (kJ/mol)
NC(=O)[C@H]1CCC[C@@H](C(F)(F)F)C1,0.0
CN(C)[C@H]1CC[C@H](C(F)(F)F)C1=O,158.7

C12H25BN2O3S (±1.2 kJ/mol)

isomer,relative enthalpy (kJ/mol)
CC[C@](C)(CB(O)O)[C@H]1CC[C@@H](NC(=O)CSC)N1,0.0
CC[C@](C)(CB(O)O)[C@H]1CC[C@H](NC(=O)CSC)N1,6.2
CC[C@](C)(CB(O)O)[C@@H]1CC[C@@H](NC(=O)CSC)N1,19.7
CC[C@](C)(CB(O)O)[C@@H]1CC[C@H](NC(=O)CSC)N1,20.0

C15H23ClN2O5S (±1.4 kJ/mol)

isomer,relative enthalpy (kJ/mol)
C[C@H](Cl)OCOC(=O)c1cnsc1OCC1([C@H](CO)N(C)C)CC1,0.0
C[C@H](Cl)OCOC(=O)c1cnsc1OCC1([C@@H](CO)N(C)C)CC1,0.1

C5H7ClO3 (±0.8 kJ/mol)

isomer,relative enthalpy (kJ/mol)
O=C(C[C@H]1CO1)[C@H](O)Cl,0.0
O=C(C[C@H]1CO1)[C@@H](O)Cl,0.1

C14H16N4O2 (±1.3 kJ/mol)

isomer,relative enthalpy (kJ/mol)
CCC(=O)Nc1cc2c(C)cc(C/C=N/O)cc2nn1,0.0
CCC(=O)Nc1cc2c(C)cc(C/C=N\O)cc2nn1,1.6